Enthalpies of isomers, computed (gas phase, 298.15 K)

C11H18FNO3 (±1.1 kJ/mol)

{"isomer": "O=C(O)[C@@H]1CC[C@H]2COCN[C@@H]2C[C@H](F)C1", "relative_enthalpy_kj_per_mol": 0.0}
{"isomer": "O=C(O)[C@@H]1CC[C@H]2COCN[C@@H]2C[C@@H](F)C1", "relative_enthalpy_kj_per_mol": 1.3}
{"isomer": "O=C(O)[C@@H]1CC[C@H]2COCN[C@H]2C[C@@H](F)C1", "relative_enthalpy_kj_per_mol": 5.2}
{"isomer": "O=C(O)[C@@H]1CC[C@@H]2COCN[C@@H]2C[C@H](F)C1", "relative_enthalpy_kj_per_mol": 19.0}

C8H12FN (±0.8 kJ/mol)

{"isomer": "CN(C)[C@H]1C=C[C@@H](F)C=C1", "relative_enthalpy_kj_per_mol": 0.0}
{"isomer": "CN(C)[C@H]1C=C[C@H](F)C=C1", "relative_enthalpy_kj_per_mol": 0.3}

C9H10FN3O (±1 kJ/mol)

{"isomer": "Cc1c(/C=N/O)cnc2c1N[C@@H](F)C2", "relative_enthalpy_kj_per_mol": 0.0}
{"isomer": "Cc1c(/C=N\\O)cnc2c1N[C@@H](F)C2", "relative_enthalpy_kj_per_mol": 8.9}

C5H10BClO2 (±1.7 kJ/mol)

{"isomer": "OB(O)[C@@H]1CCC[C@@H]1Cl", "relative_enthalpy_kj_per_mol": 0.0}
{"isomer": "OB(O)[C@@H]1CC[C@H]1CCl", "relative_enthalpy_kj_per_mol": 78.2}

C9H15NO4 (±1 kJ/mol)

{"isomer": "CO[C@@H]1C[C@@H]([N+](=O)[O-])CCC[C@H]1C=O", "relative_enthalpy_kj_per_mol": 0.0}
{"isomer": "CO[C@@H]1C[C@H]([N+](=O)[O-])CCC[C@H]1C=O", "relative_enthalpy_kj_per_mol": 2.0}
{"isomer": "CO[C@@H]1C[C@@H]([N+](=O)[O-])CCC[C@@H]1C=O", "relative_enthalpy_kj_per_mol": 2.3}
{"isomer": "CO[C@@H]1C[C@H]([N+](=O)[O-])CCC[C@@H]1C=O", "relative_enthalpy_kj_per_mol": 4.8}

C7H10O5 (±2 kJ/mol)

{"isomer": "CC(=O)C[C@@H](O)C(=O)CC(=O)O", "relative_enthalpy_kj_per_mol": 0.0}
{"isomer": "COC(=O)[C@@H]1C[C@@H](CO)OC1=O", "relative_enthalpy_kj_per_mol": 19.0}
{"isomer": "O=C(O)COC(=O)OCC1CC1", "relative_enthalpy_kj_per_mol": 67.3}
{"isomer": "C=C[C@@H](O)C(=O)OCOC(C)=O", "relative_enthalpy_kj_per_mol": 75.7}